## Geometry and vibrations of [SiH3]C/C=C/c1ccco1, C7H10OSi (computed, gas phase, Å, at the energy minimum)

19
C7H10OSi
H 0.2930 2.8279 -0.4607
H -0.6711 2.2574 3.0118
H -2.2065 2.4862 1.1785
H 0.8461 0.3150 1.2530
C 0.4220 -3.2863 -0.0949
C 0.1490 0.1984 -0.7112
H -0.8718 4.3643 1.8741
H 0.6614 -3.9988 0.6720
Si -0.8885 2.8973 1.6987
H -0.0885 -4.3239 -1.9327
H -0.4279 -1.7614 -2.8588
H 1.4152 2.7480 0.8937
O 0.4935 -1.9774 0.2678
C 0.1528 -1.2407 -0.8282
C 0.0462 -3.4052 -1.3910
C 0.4667 2.3623 0.5112
C -0.1307 -2.0704 -1.8723
C 0.5181 0.8755 0.3846
H -0.1791 0.7316 -1.5957

Harmonic vibrations (cm^-1): 44, 66, 108, 122, 166, 252, 338, 352, 437, 520, 604, 618, 667, 732, 744, 762, 808, 848, 872, 877, 899, 944, 947, 965, 967, 985, 1030, 1054, 1104, 1152, 1187, 1194, 1238, 1296, 1327, 1329, 1426, 1450, 1534, 1608, 1708, 2245, 2251, 2258, 3030, 3087, 3158, 3168, 3258, 3269, 3293
Zero-point energy: 91.9 kcal/mol
Entropy at 298.15 K (vibrations below 60 cm^-1 counted as 60): 408.5 J/(mol K)
Rotational constants (GHz): 4.642, 0.527, 0.504